# Conformers, calculated (isolated molecules, atoms numbered as in the SMILES, hydrogens last, ±0.1 kcal/mol)

## CS[C@]1(/C=C(/C(F)F)C2CCCCC2)NCS[C@]2(C(N)=O)CO[C@H]12

conformer: shape | relative energy (kcal/mol)
1: C1-S2-C3-C4 -69°; S2-C3-C4-C5 -62°; C4-C5-C6-F7 -90°; C4-C5-C9-C10 124°; S17-C18-C19-N20 2°; S2 on C3 equatorial; C4 on C3 axial; C19 on C18 axial; C22 on C18 axial; O23 on C24 axial; C5 on C9 equatorial | 0.00
2: C1-S2-C3-C4 170°; S2-C3-C4-C5 -68°; C4-C5-C6-F7 134°; C4-C5-C9-C10 129°; S17-C18-C19-N20 -2°; S2 on C3 equatorial; C4 on C3 axial; C19 on C18 axial; C22 on C18 axial; O23 on C24 axial; C5 on C9 equatorial | 0.03
3: C1-S2-C3-C4 52°; S2-C3-C4-C5 69°; C4-C5-C6-F7 -126°; C4-C5-C9-C10 -129°; S17-C18-C19-N20 -88°; hydrogen bond N15-H···O21 2.29 Å | 2.55
4: C1-S2-C3-C4 62°; S2-C3-C4-C5 -104°; C4-C5-C6-F7 -98°; C4-C5-C9-C10 -99°; S17-C18-C19-N20 -88°; hydrogen bond N15-H···O21 2.26 Å | 4.24
5: C1-S2-C3-C4 -44°; S2-C3-C4-C5 -71°; C4-C5-C6-F7 -94°; C4-C5-C9-C10 -106°; S17-C18-C19-N20 -88°; hydrogen bond N15-H···O21 2.29 Å | 5.77

## CS[C@]1(/C=C(/C(F)F)C2CCCCC2)NCS[C@@]2(C(N)=O)CO[C@@H]21

1: C1-S2-C3-C4 65°; S2-C3-C4-C5 179°; C4-C5-C6-F7 134°; C4-C5-C9-C10 -96°; S17-C18-C19-N20 176°; S2 on C3 axial; C4 on C3 equatorial; C19 on C18 axial; C22 on C18 equatorial; O23 on C24 equatorial; C5 on C9 equatorial; hydrogen bond N20-H···O23 2.12 Å | 0.00
2: C1-S2-C3-C4 -54°; S2-C3-C4-C5 -68°; C4-C5-C6-F7 94°; C4-C5-C9-C10 -128°; S17-C18-C19-N20 -22° | 4.14
3: C1-S2-C3-C4 62°; S2-C3-C4-C5 -99°; C4-C5-C6-F7 27°; C4-C5-C9-C10 -103°; S17-C18-C19-N20 177°; hydrogen bond N20-H···O23 2.11 Å | 4.16
4: C1-S2-C3-C4 62°; S2-C3-C4-C5 -98°; C4-C5-C6-F7 16°; C4-C5-C9-C10 -106°; S17-C18-C19-N20 177°; hydrogen bond N20-H···O23 2.11 Å | 4.59

## CC(C)(C)c1cc(N)nc(C=O)n1

1: C1-C2-C5-C6 -120°; C6-C7-N8-H24 168°; N9-C10-C11-O12 0° | 0.00
2: C1-C2-C5-C6 -177°; C6-C7-N8-H24 20°; N9-C10-C11-O12 0° | 1.39

## O=C(O)[C@H]1CCC[C@H](/C=N/O)[C@H](C(=O)OC2CCOCC2)C1

1: O1-C2-O3-H23 1°; O1-C2-C4-C5 -117°; C7-C8-C9-N10 125°; C9-N10-O11-H33 179°; C8-C12-C13-O14 -13°; O15 on C16 equatorial | 0.00
2: O1-C2-O3-H23 0°; O1-C2-C4-C5 -7°; C7-C8-C9-N10 -151°; C9-N10-O11-H33 180°; C8-C12-C13-O14 -163°; O15 on C16 axial | 0.17
3: O1-C2-O3-H23 0°; O1-C2-C4-C5 -124°; C7-C8-C9-N10 1°; C9-N10-O11-H33 -179°; C8-C12-C13-O14 -103°; O15 on C16 equatorial | 0.76
4: O1-C2-O3-H23 1°; O1-C2-C4-C5 -104°; C7-C8-C9-N10 124°; C9-N10-O11-H33 179°; C8-C12-C13-O14 -103°; O15 on C16 equatorial | 1.15
5: O1-C2-O3-H23 0°; O1-C2-C4-C5 124°; C7-C8-C9-N10 126°; C9-N10-O11-H33 179°; C8-C12-C13-O14 -52°; O15 on C16 axial | 1.64

## O=C(O)[C@H]1CCC[C@@H](/C=N/O)[C@H](C(=O)OC2CCOCC2)C1

1: O1-C2-O3-H23 -1°; O1-C2-C4-C5 -6°; C7-C8-C9-N10 123°; C9-N10-O11-H33 179°; C8-C12-C13-O14 -35°; O15 on C16 axial | 0.00
2: O1-C2-O3-H23 0°; O1-C2-C4-C5 -12°; C7-C8-C9-N10 -117°; C9-N10-O11-H33 -178°; C8-C12-C13-O14 -69°; O15 on C16 axial | 0.77
3: O1-C2-O3-H23 1°; O1-C2-C4-C5 -3°; C7-C8-C9-N10 -104°; C9-N10-O11-H33 178°; C8-C12-C13-O14 -107°; O15 on C16 axial | 0.85
4: O1-C2-O3-H23 -2°; O1-C2-C4-C5 -19°; C7-C8-C9-N10 129°; C9-N10-O11-H33 178°; C8-C12-C13-O14 152°; O15 on C16 axial | 0.92
5: O1-C2-O3-H23 -1°; O1-C2-C4-C5 -147°; C7-C8-C9-N10 -110°; C9-N10-O11-H33 180°; C8-C12-C13-O14 -86°; O15 on C16 axial | 1.95

## O=C(O)[C@H]1CCC[C@@H](/C=N/O)[C@@H](C(=O)OC2CCOCC2)C1

1: O1-C2-O3-H23 1°; O1-C2-C4-C5 -106°; C7-C8-C9-N10 -111°; C9-N10-O11-H33 -179°; C8-C12-C13-O14 -86°; O15 on C16 equatorial | 0.00
2: O1-C2-O3-H23 0°; O1-C2-C4-C5 102°; C7-C8-C9-N10 -116°; C9-N10-O11-H33 -179°; C8-C12-C13-O14 110°; O15 on C16 equatorial | 0.12
3: O1-C2-O3-H23 -1°; O1-C2-C4-C5 -28°; C7-C8-C9-N10 -114°; C9-N10-O11-H33 -178°; C8-C12-C13-O14 -75°; O15 on C16 axial | 0.14
4: O1-C2-O3-H23 1°; O1-C2-C4-C5 -103°; C7-C8-C9-N10 -127°; C9-N10-O11-H33 -179°; C8-C12-C13-O14 37°; O15 on C16 axial | 0.29
5: O1-C2-O3-H23 -1°; O1-C2-C4-C5 -19°; C7-C8-C9-N10 3°; C9-N10-O11-H33 178°; C8-C12-C13-O14 -109°; O15 on C16 equatorial | 1.00